# Computed enthalpies of isomers (gas phase, 298.15 K)

## C17H27N5 (±0.014 eV)

| isomer | relative enthalpy (eV) |
| --- | --- |
| C(=N/[C@@H]1CC[C@@H]1CC[C@H]1CNC[C@H]2CCC[C@H]21)/c1nnc[nH]1 | 0.000 |
| C(=N/[C@@H]1CC[C@H]1CC[C@@H]1CNC[C@@H]2CCC[C@H]12)/c1nnc[nH]1 | 0.020 |
| C(=N/[C@@H]1CC[C@@H]1CC[C@H]1CNC[C@@H]2CCC[C@@H]21)/c1nnc[nH]1 | 0.057 |
| C(=N/[C@@H]1CC[C@@H]1CC[C@@H]1CNC[C@@H]2CCC[C@@H]12)/c1nnc[nH]1 | 0.080 |

## C8H8N2 (±0.009 eV)

| isomer | relative enthalpy (eV) |
| --- | --- |
| CC#C/C=C\C=N\CC#N | 0.000 |
| CC#C/C=C/C=N/CC#N | 0.003 |
| CC#C/C=C/C=N\CC#N | 0.120 |
| CC#C/C=C\C=N/CC#N | 0.137 |

## C8H12O2 (±0.02 eV)

| isomer | relative enthalpy (eV) |
| --- | --- |
| COC/C(=C\C=O)C1CC1 | 0.000 |
| OC/C=C(/C1CC1)[C@@H]1CO1 | 0.668 |

## C14H15FO2 (±0.03 eV)

| isomer | relative enthalpy (eV) |
| --- | --- |
| O=C(O)C[C@@H]1CCC=C[C@H]1c1ccc(F)cc1 | 0.000 |
| C=C[C@@H](OC(=O)CC(=C)C)c1ccc(F)cc1 | 1.259 |
| C=CCCC(=O)O[C@@H](C=C)c1ccc(F)cc1 | 1.347 |
| C=C[C@@H](OC/C=C\[C@@H]1CO1)c1ccc(F)cc1 | 3.380 |

## C13H16O (±0.03 eV)

| isomer | relative enthalpy (eV) |
| --- | --- |
| C=CC/C=C(/C)c1ccc(OC)cc1 | 0.000 |
| C=CCO[C@@H](C=C)c1ccc(C)cc1 | 0.161 |

## C12H22S (±0.01 eV)

| isomer | relative enthalpy (eV) |
| --- | --- |
| C1CCC[C@@H]2SCCCC[C@@H]2CC1 | 0.000 |
| C1CCC[C@@H]2SCCCC[C@H]2CC1 | 0.074 |

## C12H20OS (±0.01 eV)

| isomer | relative enthalpy (eV) |
| --- | --- |
| C1CS[C@@]23CCC[C@@H]2COCC[C@H]3C1 | 0.000 |
| C1CS[C@@]23CCC[C@H]2COCC[C@H]3C1 | 0.035 |
| C1CS[C@@]23CCC[C@@H]2COCC[C@@H]3C1 | 0.094 |
| C1CS[C@@]23CCC[C@H]2COCC[C@@H]3C1 | 0.260 |

## C6H10F2O3S (±0.02 eV)

| isomer | relative enthalpy (eV) |
| --- | --- |
| CC(=O)O[C@@H](C[S@@](C)=O)C(F)F | 0.000 |
| C[S@@](=O)[C@H](O)CC(=O)CC(F)F | 0.346 |
| CS(=O)(=O)[C@@]1(C(F)F)CCOC1 | 0.367 |